Electron affinities of radicals, computed (gas phase, 298.15 K, machine-learned potential, ±0.02 eV)

| radical | anion | electron affinity (eV) |
| --- | --- | --- |
| [CH2]C(=O)NCN=CCOC | [CH2-]C(=O)NCN=CCOC | 1.621 |
| COCC=NC[N]C(C)=O | COCC=NC[N-]C(C)=O | 2.958 |